Bond strengths of CN=C(CC#N)CC(F)F, computed (isolated molecules, 298.15 K, ±0.02 eV)

| bond | radicals formed | bond dissociation enthalpy (eV) |
| --- | --- | --- |
| C-N | methyl radical ([CH3]) + [N]=C(CC#N)CC(F)F | 3.242 |
| C-C | CN=[C]CC(F)F + [CH2]C#N | 3.409 |
| C-C | [CH2]C(CC(F)F)=NC + [C]#N | 4.670 |
| C-C | CN=[C]CC#N + [CH2]C(F)F | 3.890 |
| C-C | [CH2]C(CC#N)=NC + F[CH]F | 3.620 |
| C-F | CN=C(CC#N)C[CH]F + fluorine atom ([F]) | 5.234 |
| C-H | [CH2]N=C(CC#N)CC(F)F + hydrogen atom ([H]) | 3.822 |
| C-H | CN=C([CH]C#N)CC(F)F + hydrogen atom ([H]) | 3.684 |
| C-H | CN=C([CH]C(F)F)CC#N + hydrogen atom ([H]) | 4.019 |
| C-H | CN=C(CC#N)C[C](F)F + hydrogen atom ([H]) | 4.392 |